Bond strengths, calculated (gas phase, 298.15 K, ±1.8 kJ/mol)

**CCC(Br)CC**

| bond | radicals formed | bond dissociation enthalpy (kJ/mol) |
| --- | --- | --- |
| C-C | methyl radical ([CH3]) + [CH2]C(Br)CC | 368 |
| C-C | ethyl radical ([CH2]C) + CC[CH]Br | 372 |
| C-Br | CC[CH]CC + bromine atom ([Br]) | 301 |
| C-H | [CH2]CC(Br)CC + hydrogen atom ([H]) | 426 |
| C-H | C[CH]C(Br)CC + hydrogen atom ([H]) | 401 |
| C-H | CC[C](Br)CC + hydrogen atom ([H]) | 409 |

**CCC(Br)CC(C)=O**

| bond | radicals formed | bond dissociation enthalpy (kJ/mol) |
| --- | --- | --- |
| C-C | methyl radical ([CH3]) + [CH2]C(Br)CC(C)=O | 369 |
| C-C | ethyl radical ([CH2]C) + CC(=O)C[CH]Br | 374 |
| C-Br | CC[CH]CC(C)=O + bromine atom ([Br]) | 301 |
| C-C | CC[CH]Br + [CH2]C(C)=O | 350 |
| C-C | [CH2]C(Br)CC + acetyl radical (C[C]=O) | 341 |
| C-C | CCC(Br)C[C]=O + methyl radical ([CH3]) | 356 |
| C-H | [CH2]CC(Br)CC(C)=O + hydrogen atom ([H]) | 426 |
| C-H | C[CH]C(Br)CC(C)=O + hydrogen atom ([H]) | 402 |
| C-H | CC[C](Br)CC(C)=O + hydrogen atom ([H]) | 408 |
| C-H | CCC(Br)[CH]C(C)=O + hydrogen atom ([H]) | 384 |
| C-H | [CH2]C(=O)CC(Br)CC + hydrogen atom ([H]) | 404 |

**CCC(Br)CCl**

| bond | radicals formed | bond dissociation enthalpy (kJ/mol) |
| --- | --- | --- |
| C-C | methyl radical ([CH3]) + [CH2]C(Br)CCl | 370 |
| C-C | ethyl radical ([CH2]C) + ClC[CH]Br | 373 |
| C-Br | CC[CH]CCl + bromine atom ([Br]) | 292 |
| C-C | CC[CH]Br + [CH2]Cl | 368 |
| C-Cl | [CH2]C(Br)CC + chlorine atom ([Cl]) | 345 |
| C-H | [CH2]CC(Br)CCl + hydrogen atom ([H]) | 426 |
| C-H | C[CH]C(Br)CCl + hydrogen atom ([H]) | 404 |
| C-H | CC[C](Br)CCl + hydrogen atom ([H]) | 406 |
| C-H | CCC(Br)[CH]Cl + hydrogen atom ([H]) | 402 |

**CCC(Br)CN**

| bond | radicals formed | bond dissociation enthalpy (kJ/mol) |
| --- | --- | --- |
| C-C | methyl radical ([CH3]) + [CH2]C(Br)CN | 368 |
| C-C | ethyl radical ([CH2]C) + NC[CH]Br | 374 |
| C-Br | CC[CH]CN + bromine atom ([Br]) | 306 |
| C-C | CC[CH]Br + [CH2]N | 348 |
| C-N | [CH2]C(Br)CC + amino radical ([NH2]) | 354 |
| C-H | [CH2]CC(Br)CN + hydrogen atom ([H]) | 428 |
| C-H | C[CH]C(Br)CN + hydrogen atom ([H]) | 401 |
| C-H | CC[C](Br)CN + hydrogen atom ([H]) | 411 |
| C-H | CCC(Br)[CH]N + hydrogen atom ([H]) | 366 |
| N-H | CCC(Br)C[NH] + hydrogen atom ([H]) | 420 |